Tautomeric equilibria (calculated, isolated molecules, 298.15 K, machine-learned potential, ±1.7 kJ/mol)

| tautomer A | tautomer B | ΔH (A to B) (kJ/mol) | ΔG (A to B) (kJ/mol) |
| --- | --- | --- | --- |
| CC(=O)OCS(C)(=O)=O | C=C(O)OCS(C)(=O)=O | 102 | 106 |
| C=C(C)CCN=O | C=C(C)CC=NO | -67 | -67 |
| C#CC1CCNC(=O)C1 | C#CC1C=C(O)NCC1 | 90 | 90 |
| C#CC1CCNC(=O)C1 | C#CC1CCN=C(O)C1 | 38 | 39 |
| C=CNC(C=C)B(O)O | C=CC(N=CC)B(O)O | -21 | -25 |
| CC(CC=O)CCN | CC(C=CO)CCN | 10 | 14 |
| CCc1ccc(N)s1 | CCC1=CCC(=N)S1 | 28 | 29 |